# Bond dissociation enthalpies of CC(Cc1onnc1OC(F)(F)F)c1cccc(C(=O)O)c1 (computed, isolated molecules, 298.15 K, some bonds left out, machine-learned potential, ±0.7 kcal/mol)

bond: radicals formed, bond dissociation enthalpy (kcal/mol)
C-C: [CH3] + O=C(O)c1cccc([CH]Cc2onnc2OC(F)(F)F)c1, 79.6
C-C: C[CH]c1cccc(C(=O)O)c1 + [CH2]c1onnc1OC(F)(F)F, 66.6
C-O: CC(Cc1[c]nno1)c1cccc(C(=O)O)c1 + [O]C(F)(F)F, 114.9
C-F: CC(Cc1onnc1O[C](F)F)c1cccc(C(=O)O)c1 + [F], 127.5
C-C: C[CH]Cc1onnc1OC(F)(F)F + O=C(O)c1c[c]ccc1, 103.2
C-C: CC(Cc1onnc1OC(F)(F)F)c1c[c]ccc1 + O=[C]O, 107.4
C-O: CC(Cc1onnc1OC(F)(F)F)c1cccc([C]=O)c1 + [OH], 110.0
C-H: [CH2]C(Cc1onnc1OC(F)(F)F)c1cccc(C(=O)O)c1 + [H], 101.6
C-H: C[C](Cc1onnc1OC(F)(F)F)c1cccc(C(=O)O)c1 + [H], 89.0
C-H: CC([CH]c1onnc1OC(F)(F)F)c1cccc(C(=O)O)c1 + [H], 89.5
C-H: CC(Cc1onnc1OC(F)(F)F)c1[c]ccc(C(=O)O)c1 + [H], 113.0
C-H: CC(Cc1onnc1OC(F)(F)F)c1c[c]cc(C(=O)O)c1 + [H], 113.2
C-H: CC(Cc1onnc1OC(F)(F)F)c1cc[c]c(C(=O)O)c1 + [H], 114.3
O-H: CC(Cc1onnc1OC(F)(F)F)c1cccc(C([O])=O)c1 + [H], 109.6
C-H: CC(Cc1onnc1OC(F)(F)F)c1[c]c(C(=O)O)ccc1 + [H], 113.2